Geometry of COC(=O)[C@H]1C[C@@](Br)(OCN)C[C@H]2N[C@]21C, C10H17BrN2O3, calculated (gas phase, Å, at the energy minimum):

Rotational constants (GHz): 0.550, 0.297, 0.250

33
C10H17BrN2O3
C -0.722 -3.608 2.002
O -0.422 -2.593 1.036
C 0.438 -1.652 1.468
O 0.914 -1.656 2.573
C 0.721 -0.640 0.375
C -0.593 -0.124 -0.215
C -0.403 1.053 -1.156
Br 0.882 0.447 -2.621
O -1.557 1.499 -1.748
C -2.407 0.522 -2.389
N -3.299 1.152 -3.294
C 0.243 2.242 -0.476
C 1.367 1.860 0.454
N 0.958 1.394 1.793
C 1.625 0.461 0.882
C 3.052 0.061 1.149
H 0.186 -4.129 2.295
H -1.411 -4.283 1.509
H -1.178 -3.166 2.884
H 1.248 -1.180 -0.416
H -1.241 0.240 0.589
H -1.099 -0.944 -0.717
H -2.978 0.000 -1.622
H -1.772 -0.183 -2.925
H -2.790 1.645 -4.014
H -3.893 1.815 -2.818
H -0.547 2.729 0.099
H 0.584 2.939 -1.239
H 2.244 2.493 0.406
H 1.609 1.708 2.502
H 3.626 0.921 1.495
H 3.100 -0.718 1.908
H 3.516 -0.308 0.233